Proton affinities, calculated (gas phase, 298.15 K, from a machine-learned potential, ±2 kJ/mol):

**NC(=O)Nc1ccc(F)c2ncc(C=NO)nc12**

ion formed: atom | proton affinity (kJ/mol)
- NC(=O)Nc1ccc(F)c2ncc(C=NO)[nH+]c12: N | 934.7
- NC(=O)Nc1ccc(F)c2[nH+]cc(C=NO)nc12: N | 910.9
- NC(=O)Nc1ccc(F)c2ncc(C=[NH+]O)nc12: N | 886.7

**O=C(O)CCOCOCC(=O)O**

- O=C(O)COCOCCC(O)=[OH+]: O | 885.0
- O=C(O)CCOCOCC(O)=[OH+]: O | 884.3
- O=C(O)CC[OH+]COCC(=O)O: O | 877.9
- O=C(O)CCOC[OH+]CC(=O)O: O | 869.4

**COS(=O)(=O)OCC(F)(F)F**

- COS(=O)(=[OH+])OCC(F)(F)F: O | 747.6
- C[OH+]S(=O)(=O)OCC(F)(F)F: O | 697.2
- COS(=O)(=O)[OH+]CC(F)(F)F: O | 680.9

**CC(=O)COC(=O)C[Si](C)(C)C**

- CC(=O)COC(=[OH+])C[Si](C)(C)C: O | 876.3

**c1n[nH]c2c1COCO2**

- c1[nH+][nH]c2c1COCO2: N | 916.3
- c1n[nH]c2c1C[OH+]CO2: O | 767.8

**C=CC=C(Oc1ccccc1)C(=O)C(=O)OC**

- C=CC=C(Oc1ccccc1)C(=[OH+])C(=O)OC: O | 861.5
- C=CC=C(Oc1ccccc1)C(=O)C(=[OH+])OC: O | 833.1
- C=CC=C(Oc1ccccc1)C(=O)C(=O)[OH+]C: O | 766.6